## Computed conformers (gas phase, atoms numbered as in the SMILES, hydrogens last, from a machine-learned potential, ±0.1 kcal/mol)

### CC(=O)O/C=C/CBr

{"conformer": "1", "shape": "C1-C2-O4-C5 -179°; C2-O4-C5-C6 -173°; C5-C6-C7-Br8 114°", "energy_above_the_lowest_kcal_per_mol": 0.00}
{"conformer": "2", "shape": "C1-C2-O4-C5 180°; C2-O4-C5-C6 -180°; C5-C6-C7-Br8 0°", "energy_above_the_lowest_kcal_per_mol": 1.83}
{"conformer": "3", "shape": "C1-C2-O4-C5 -178°; C2-O4-C5-C6 13°; C5-C6-C7-Br8 -112°", "energy_above_the_lowest_kcal_per_mol": 3.16}
{"conformer": "4", "shape": "C1-C2-O4-C5 179°; C2-O4-C5-C6 -3°; C5-C6-C7-Br8 -1°", "energy_above_the_lowest_kcal_per_mol": 4.47}
{"conformer": "5", "shape": "C1-C2-O4-C5 -6°; C2-O4-C5-C6 145°; C5-C6-C7-Br8 112°", "energy_above_the_lowest_kcal_per_mol": 6.79}

### CC(=O)O/C=C\CBr

{"conformer": "1", "shape": "C1-C2-O4-C5 179°; C2-O4-C5-C6 180°; C5-C6-C7-Br8 108°", "energy_above_the_lowest_kcal_per_mol": 0.00}
{"conformer": "2", "shape": "C1-C2-O4-C5 -7°; C2-O4-C5-C6 128°; C5-C6-C7-Br8 -105°", "energy_above_the_lowest_kcal_per_mol": 6.39}
{"conformer": "3", "shape": "C1-C2-O4-C5 -3°; C2-O4-C5-C6 156°; C5-C6-C7-Br8 114°", "energy_above_the_lowest_kcal_per_mol": 6.72}

### CC(=O)O/C=C/CC#N

{"conformer": "1", "shape": "C1-C2-O4-C5 -180°; C2-O4-C5-C6 -178°; C5-C6-C7-C8 1°", "energy_above_the_lowest_kcal_per_mol": 0.00}
{"conformer": "2", "shape": "C1-C2-O4-C5 -179°; C2-O4-C5-C6 -178°; C5-C6-C7-C8 122°", "energy_above_the_lowest_kcal_per_mol": 0.02}
{"conformer": "3", "shape": "C1-C2-O4-C5 -179°; C2-O4-C5-C6 2°; C5-C6-C7-C8 0°", "energy_above_the_lowest_kcal_per_mol": 2.17}
{"conformer": "4", "shape": "C1-C2-O4-C5 -178°; C2-O4-C5-C6 12°; C5-C6-C7-C8 -119°", "energy_above_the_lowest_kcal_per_mol": 3.11}
{"conformer": "5", "shape": "C1-C2-O4-C5 -3°; C2-O4-C5-C6 169°; C5-C6-C7-C8 2°", "energy_above_the_lowest_kcal_per_mol": 5.55}

### CC(=O)O/C=C\CC(C)(C)C

{"conformer": "1", "shape": "C1-C2-O4-C5 180°; C2-O4-C5-C6 -179°; C5-C6-C7-C8 102°; C6-C7-C8-C9 177°", "energy_above_the_lowest_kcal_per_mol": 0.00}
{"conformer": "2", "shape": "C1-C2-O4-C5 179°; C2-O4-C5-C6 176°; C5-C6-C7-C8 -103°; C6-C7-C8-C9 -177°", "energy_above_the_lowest_kcal_per_mol": 0.03}
{"conformer": "3", "shape": "C1-C2-O4-C5 -179°; C2-O4-C5-C6 -177°; C5-C6-C7-C8 103°; C6-C7-C8-C9 57°", "energy_above_the_lowest_kcal_per_mol": 0.38}

### CC(=O)O/C=C/CC(F)F

{"conformer": "1", "shape": "C1-C2-O4-C5 179°; C2-O4-C5-C6 177°; C5-C6-C7-C8 116°; C6-C7-C8-F9 179°", "energy_above_the_lowest_kcal_per_mol": 0.00}
{"conformer": "2", "shape": "C1-C2-O4-C5 -178°; C2-O4-C5-C6 -175°; C5-C6-C7-C8 116°; C6-C7-C8-F9 -66°", "energy_above_the_lowest_kcal_per_mol": 0.71}
{"conformer": "3", "shape": "C1-C2-O4-C5 178°; C2-O4-C5-C6 171°; C5-C6-C7-C8 10°; C6-C7-C8-F9 -68°", "energy_above_the_lowest_kcal_per_mol": 1.73}
{"conformer": "4", "shape": "C1-C2-O4-C5 -180°; C2-O4-C5-C6 -175°; C5-C6-C7-C8 1°; C6-C7-C8-F9 -59°", "energy_above_the_lowest_kcal_per_mol": 2.88}
{"conformer": "5", "shape": "C1-C2-O4-C5 -180°; C2-O4-C5-C6 -6°; C5-C6-C7-C8 -115°; C6-C7-C8-F9 -175°", "energy_above_the_lowest_kcal_per_mol": 3.48}

### CC(=O)O/C=C/CC1CC1

{"conformer": "1", "shape": "C1-C2-O4-C5 180°; C2-O4-C5-C6 178°; C5-C6-C7-C8 119°; C6-C7-C8-C9 153°", "energy_above_the_lowest_kcal_per_mol": 0.00}
{"conformer": "2", "shape": "C1-C2-O4-C5 -180°; C2-O4-C5-C6 179°; C5-C6-C7-C8 4°; C6-C7-C8-C9 -83°", "energy_above_the_lowest_kcal_per_mol": 0.16}
{"conformer": "3", "shape": "C1-C2-O4-C5 179°; C2-O4-C5-C6 -179°; C5-C6-C7-C8 119°; C6-C7-C8-C9 -154°", "energy_above_the_lowest_kcal_per_mol": 0.26}
{"conformer": "4", "shape": "C1-C2-O4-C5 179°; C2-O4-C5-C6 178°; C5-C6-C7-C8 -117°; C6-C7-C8-C9 153°", "energy_above_the_lowest_kcal_per_mol": 0.28}
{"conformer": "5", "shape": "C1-C2-O4-C5 -180°; C2-O4-C5-C6 -178°; C5-C6-C7-C8 113°; C6-C7-C8-C9 32°", "energy_above_the_lowest_kcal_per_mol": 0.87}